**Computed conformers of C1CSC[C@H]2CCNCC[C@H]2C1 (gas phase, atoms numbered as in the SMILES, hydrogens last, ±0.4 kJ/mol)**

conformer	shape	energy above the lowest (kJ/mol)
1	differs in other angles	0.0
2	differs in other angles	5.8
3	differs in other angles	8.8
4	differs in other angles	16.4
5	differs in other angles	18.8